## Computed vibrations of Clc1nnnn1CC1CCCCC1, C8H13ClN4 (gas phase, harmonic)

Vibrational wavenumbers, cm⁻¹: 32, 47, 69, 129, 202, 231, 244, 256, 310, 334, 412, 429, 444, 462, 524, 555, 701, 725, 766, 796, 804, 856, 865, 911, 937, 961, 986, 997, 1056, 1074, 1083, 1099, 1111, 1130, 1134, 1191, 1214, 1228, 1268, 1286, 1295, 1305, 1326, 1336, 1357, 1375, 1386, 1390, 1392, 1404, 1416, 1467, 1478, 1486, 1492, 1493, 1498, 1510, 1512, 3004, 3009, 3018, 3020, 3024, 3028, 3064, 3069, 3080, 3081, 3082, 3087, 3129
Zero-point energy: 571 kJ/mol
Entropy at 298.15 K (vibrations below 60 cm^-1 counted as 60): 448.9 J/(mol K)
Rotational constants (GHz): 1.283, 0.413, 0.356